Relaxed molecules, calculated positions (Å). Atoms in the order of the SMILES, hydrogens last

# CP(C)CC=C=COC(F)(F)F

Double bonds: C5=C6, C6=C7

atom  x (Å)   y (Å)   z (Å)
C1    2.333   -1.842  -2.147
P2    1.440   -1.930  -0.545
C3    1.994   -0.346  0.195
C4    -0.231  -1.388  -1.147
C5    -1.185  -1.258  0.000
C6    -1.616  -0.113  0.468
C7    -2.062  1.033   0.898
O8    -1.354  1.731   1.883
C9    -1.874  2.926   2.214
F10   -3.117  2.824   2.692
F11   -1.108  3.462   3.141
F12   -1.930  3.760   1.172
H13   2.181   -0.883  -2.646
H14   3.398   -1.983  -1.970
H15   1.993   -2.644  -2.802
H16   1.901   0.483   -0.507
H17   1.401   -0.126  1.082
H18   3.035   -0.439  0.500
H19   -0.146  -0.443  -1.686
H20   -0.588  -2.154  -1.838
H21   -1.492  -2.173  0.496
H22   -2.971  1.498   0.547

# C[S@@](=O)/C=N/C(=O)CF

Double bonds: S2=O3, C4=N5, C6=O7

C4=N5 E: S2 and C6 on opposite sides

atom  x (Å)   y (Å)   z (Å)
C1    1.466   0.596   -2.184
S2    -0.333  0.565   -2.174
O3    -0.783  -0.393  -3.205
C4    -0.457  -0.318  -0.602
N5    0.025   0.167   0.456
C6    -0.062  -0.539  1.668
O7    0.636   -1.483  1.933
C8    -1.003  0.065   2.688
F9    -2.004  0.787   2.081
H10   1.761   1.137   -3.079
H11   1.830   -0.428  -2.216
H12   1.805   1.113   -1.289
H13   -1.013  -1.256  -0.691
H14   -0.433  0.729   3.338
H15   -1.439  -0.740  3.274

# CCC(=N)Cc1ccc(N)cc1

Double bond: C3=N4
Aromatic bonds: C6:C7, C6:C12, C7:C8, C8:C9, C9:C11, C11:C12

atom  x (Å)   y (Å)   z (Å)
C1    -3.204  -2.812  -0.726
C2    -1.695  -2.743  -0.584
C3    -1.161  -1.358  -0.329
N4    -1.960  -0.373  -0.241
C5    0.353   -1.278  -0.198
C6    0.884   0.097   0.081
C7    1.042   0.555   1.387
C8    1.494   1.841   1.653
C9    1.801   2.712   0.607
N10   2.203   4.024   0.867
C11   1.637   2.264   -0.705
C12   1.185   0.976   -0.958
H13   -3.523  -3.840  -0.893
H14   -3.541  -2.202  -1.560
H15   -3.693  -2.433  0.168
H16   -1.356  -3.386  0.234
H17   -1.204  -3.132  -1.481
H18   -1.438  0.486   -0.066
H19   0.656   -1.968  0.593
H20   0.787   -1.671  -1.121
H21   0.811   -0.104  2.215
H22   1.607   2.174   2.677
H23   2.644   4.152   1.762
H24   2.745   4.444   0.130
H25   1.863   2.930   -1.529
H26   1.065   0.651   -1.983

# CP(C)c1ccc(OC(F)(F)F)s1

Aromatic bonds: C4:C5, C4:S13, C5:C6, C6:C7, C7:S13

atom  x (Å)   y (Å)   z (Å)
C1    2.794   1.081   -1.188
P2    1.201   1.949   -0.897
C3    0.371   1.567   -2.492
C4    0.370   0.772   0.202
C5    -0.219  1.097   1.397
C6    -0.811  -0.006  2.069
C7    -0.659  -1.151  1.351
O8    -1.054  -2.419  1.726
C9    -2.332  -2.753  1.415
F10   -3.218  -1.964  2.015
F11   -2.523  -3.991  1.822
F12   -2.564  -2.690  0.108
S13   0.199   -0.919  -0.121
H14   2.655   0.058   -1.537
H15   3.374   1.069   -0.266
H16   3.358   1.635   -1.939
H17   0.863   2.131   -3.284
H18   -0.670  1.885   -2.443
H19   0.408   0.506   -2.737
H20   -0.221  2.108   1.777
H21   -1.317  0.035   3.021

# NC/C=C/[C@@H]1C[C@@H]1c1cccs1

Double bond: C3=C4
Aromatic bonds: C8:C9, C8:S12, C9:C10, C10:C11, C11:S12

C3=C4 E: C2 and C5 on opposite sides

atom  x (Å)   y (Å)   z (Å)
N1    -0.869  -3.041  -0.905
C2    -1.890  -2.725  0.081
C3    -1.985  -1.299  0.550
C4    -1.225  -0.293  0.119
C5    -1.325  1.088   0.620
C6    -1.046  2.244   -0.307
C7    -0.060  1.922   0.775
C8    1.254   1.347   0.421
C9    1.989   1.517   -0.720
C10   3.211   0.788   -0.714
C11   3.385   0.074   0.436
S12   2.063   0.279   1.506
H13   -1.019  -2.502  -1.748
H14   0.044   -2.781  -0.555
H15   -2.858  -3.029  -0.326
H16   -1.727  -3.366  0.951
H17   -2.738  -1.102  1.310
H18   -0.464  -0.479  -0.633
H19   -2.079  1.252   1.377
H20   -1.641  3.137   -0.203
H21   -0.767  1.992   -1.320
H22   -0.058  2.584   1.631
H23   1.664   2.150   -1.532
H24   3.926   0.798   -1.522
H25   4.214   -0.555  0.710

# C=C[C@@H](Cc1ccc(F)cc1)C(=O)O

Double bonds: C1=C2, C12=O13
Aromatic bonds: C5:C6, C5:C11, C6:C7, C7:C8, C8:C10, C10:C11

C3 [C@@H]: H18, C4, C12 clockwise seen from C2

atom  x (Å)   y (Å)   z (Å)
C1    -2.559  1.347   2.622
C2    -1.894  0.266   2.220
C3    -1.145  0.188   0.919
C4    0.359   -0.034  1.156
C5    1.136   -0.053  -0.132
C6    1.525   1.142   -0.738
C7    2.198   1.149   -1.953
C8    2.473   -0.064  -2.558
F9    3.121   -0.068  -3.736
C10   2.108   -1.270  -1.991
C11   1.437   -1.255  -0.772
C12   -1.701  -0.965  0.114
O13   -1.534  -2.128  0.381
O14   -2.434  -0.554  -0.935
H15   -2.606  2.236   2.007
H16   -3.072  1.369   3.572
H17   -1.859  -0.622  2.840
H18   -1.298  1.109   0.356
H19   0.715   0.768   1.801
H20   0.489   -0.976  1.691
H21   1.305   2.084   -0.250
H22   2.506   2.068   -2.428
H23   2.348   -2.194  -2.496
H24   1.135   -2.189  -0.317
H25   -2.760  -1.353  -1.369